## Vibrations, calculated (gas phase, harmonic)

### C#C[C@H](/C=C\O)OC=C, C7H8O2

Frequencies (harmonic, cm-1): 18, 98, 134, 166, 173, 250, 274, 349, 400, 514, 562, 630, 645, 656, 685, 705, 739, 778, 851, 902, 970, 980, 982, 1021, 1033, 1135, 1224, 1266, 1334, 1355, 1368, 1413, 1445, 1464, 1686, 1729, 2174, 3012, 3183, 3198, 3216, 3216, 3278, 3460, 3740
Zero-point energy: 83.5 kcal/mol
Entropy at 298.15 K (vibrations below 60 cm^-1 counted as 60): 398.2 J/(mol K)
Rotational constants (GHz): 2.266, 1.281, 0.905

### CO[C@H]1C[N@]1Cl, C3H6ClNO

Frequencies (harmonic, cm-1): 115, 157, 184, 297, 370, 440, 475, 682, 803, 882, 944, 1052, 1088, 1121, 1139, 1172, 1186, 1256, 1290, 1414, 1475, 1501, 1501, 1518, 3022, 3096, 3132, 3148, 3162, 3251
Zero-point energy: 58.4 kcal/mol
Entropy at 298.15 K (vibrations below 60 cm^-1 counted as 60): 337.8 J/(mol K)
Rotational constants (GHz): 6.056, 1.792, 1.481

### CO[C@H]1C[N@@]1Cl, C3H6ClNO

Frequencies (harmonic, cm-1): 134, 154, 226, 248, 366, 487, 572, 619, 761, 846, 968, 1056, 1092, 1110, 1147, 1172, 1188, 1256, 1297, 1413, 1478, 1500, 1505, 1515, 3026, 3102, 3125, 3142, 3163, 3243
Zero-point energy: 58.5 kcal/mol
Entropy at 298.15 K (vibrations below 60 cm^-1 counted as 60): 334.7 J/(mol K)
Rotational constants (GHz): 4.271, 2.575, 1.821